## Isomers of C4H2N4O (calculated, gas phase, 298.15 K, ±1.7 kJ/mol)

isomer: ΔH relative to the lowest isomer listed (kJ/mol)
- c1nnc2ocnc2n1: 48
- N#Cc1ncnn1C=O: 0